## Calculated isomers of C5H8ClNO2 (isolated molecules, 298.15 K, ±0.8 kJ/mol)

isomer: ΔH relative to the lowest isomer listed (kJ/mol)
- O=C(O)C[N@]1C[C@H]1CCl: 0
- O=C(O)C[N@]1C[C@@H]1CCl: 4